Effects of one substituent, computed (gas phase, 298.15 K, machine-learned potential, ±1.9 kJ/mol)

Bond dissociation enthalpy

| substituent | molecule | product | bond dissociation enthalpy (kJ/mol) |
| --- | --- | --- | --- |
| H | CO[SiH2]N(C)C | CO[SiH]N(C)C + [H] | 393.2 |
| cyclopropyl | CN(C)[SiH2]OCC1CC1 | CN(C)[SiH]OCC1CC1 + [H] | 394.2 |
| methoxymethyl | COCCO[SiH2]N(C)C | COCCO[SiH]N(C)C + [H] | 394.7 |
| fluoromethyl | CN(C)[SiH2]OCCF | CN(C)[SiH]OCCF + [H] | 394.7 |
| allyl | C=CCCO[SiH2]N(C)C | C=CCCO[SiH]N(C)C + [H] | 396.0 |
| 4-chlorophenyl | CN(C)[SiH2]OCc1ccc(Cl)cc1 | CN(C)[SiH]OCc1ccc(Cl)cc1 + [H] | 396.2 |
| cyanomethyl | CN(C)[SiH2]OCCC#N | CN(C)[SiH]OCCC#N + [H] | 396.3 |
| 4-nitrophenyl | CN(C)[SiH2]OCc1ccc([N+](=O)[O-])cc1 | CN(C)[SiH]OCc1ccc([N+](=O)[O-])cc1 + [H] | 396.8 |
| benzyl | CN(C)[SiH2]OCCc1ccccc1 | CN(C)[SiH]OCCc1ccccc1 + [H] | 398.6 |

| substituent | molecule | product | bond dissociation enthalpy (kJ/mol) |
| --- | --- | --- | --- |
| dimethylamino | Cc1ncccc1N(C)C | Cc1nc[c]cc1N(C)C + [H] | 470.7 |
| isopropyl | Cc1ncccc1C(C)C | Cc1nc[c]cc1C(C)C + [H] | 473.0 |
| trimethylsilyl | Cc1ncccc1[Si](C)(C)C | Cc1nc[c]cc1[Si](C)(C)C + [H] | 473.2 |
| methylthio | CSc1cccnc1C | CSc1c[c]cnc1C + [H] | 473.4 |
| mercapto | Cc1ncccc1S | Cc1nc[c]cc1S + [H] | 474.3 |
| bromo | Cc1ncccc1Br | Cc1nc[c]cc1Br + [H] | 474.4 |
| hydroxymethyl | Cc1ncccc1CO | Cc1nc[c]cc1CO + [H] | 474.5 |
| chloro | Cc1ncccc1Cl | Cc1nc[c]cc1Cl + [H] | 474.6 |
| acetyl | CC(=O)c1cccnc1C | CC(=O)c1c[c]cnc1C + [H] | 475.2 |
| methoxycarbonyl | COC(=O)c1cccnc1C | COC(=O)c1c[c]cnc1C + [H] | 475.6 |
| carboxy | Cc1ncccc1C(=O)O | Cc1nc[c]cc1C(=O)O + [H] | 476.1 |
| cyano | Cc1ncccc1C#N | Cc1nc[c]cc1C#N + [H] | 477.8 |

Proton affinity

| substituent | molecule | product | proton affinity (kJ/mol) |
| --- | --- | --- | --- |
| trifluoromethyl | NCc1ccnc(C(F)(F)F)n1 | NCc1cc[nH+]c(C(F)(F)F)n1 | 885.6 |
| bromo | NCc1ccnc(Br)n1 | NCc1cc[nH+]c(Br)n1 | 905.1 |
| methylsulfonyl | CS(=O)(=O)c1nccc(CN)n1 | CS(=O)(=O)c1nc(CN)cc[nH+]1 | 906.5 |
| carboxy | NCc1ccnc(C(=O)O)n1 | NCc1cc[nH+]c(C(=O)O)n1 | 916.5 |
| H | NCc1ccncn1 | NCc1cc[nH+]cn1 | 920.1 |
| ethynyl | C#Cc1nccc(CN)n1 | C#Cc1nc(CN)cc[nH+]1 | 925.5 |
| chloromethyl | NCc1ccnc(CCl)n1 | NCc1cc[nH+]c(CCl)n1 | 932.8 |
| ethyl | CCc1nccc(CN)n1 | CCc1nc(CN)cc[nH+]1 | 945.0 |
| phenyl | NCc1ccnc(-c2ccccc2)n1 | NCc1cc[nH+]c(-c2ccccc2)n1 | 947.1 |
| carboxymethyl | NCc1ccnc(CC(=O)O)n1 | NCc1cc[nH+]c(CC(=O)O)n1 | 959.6 |
| benzyl | NCc1ccnc(Cc2ccccc2)n1 | NCc1cc[nH+]c(Cc2ccccc2)n1 | 963.2 |
| dimethylamino | CN(C)c1nccc(CN)n1 | CN(C)c1nc(CN)cc[nH+]1 | 968.6 |